## Conformers, computed (gas phase, atoms numbered as in the SMILES, hydrogens last, machine-learned potential, ±0.4 kJ/mol)

### C=Cc1cccnc1CC#N

conformer  shape                                relative energy (kJ/mol)
1          C1-C2-C3-C4 34°; N7-C8-C9-C10 111°   0.00
2          C1-C2-C3-C4 26°; N7-C8-C9-C10 -116°  1.90
3          C1-C2-C3-C4 -31°; N7-C8-C9-C10 5°    7.89

### C=Cc1cccnc1NC(C)=O

conformer  shape                                                     relative energy (kJ/mol)
1          C1-C2-C3-C4 39°; N7-C8-N9-C10 20°; C8-N9-C10-C11 6°       0.00
2          C1-C2-C3-C4 23°; N7-C8-N9-C10 -125°; C8-N9-C10-C11 166°   0.92
3          C1-C2-C3-C4 146°; N7-C8-N9-C10 -17°; C8-N9-C10-C11 -6°    2.76
4          C1-C2-C3-C4 -27°; N7-C8-N9-C10 117°; C8-N9-C10-C11 11°    7.31
5          C1-C2-C3-C4 112°; N7-C8-N9-C10 131°; C8-N9-C10-C11 -173°  7.66

### C=Cc1cccnc1OS(C)(=O)=O

conformer  shape                                                    relative energy (kJ/mol)
1          C1-C2-C3-C4 -22°; N7-C8-O9-S10 -72°; C8-O9-S10-C11 86°   0.00
2          C1-C2-C3-C4 19°; N7-C8-O9-S10 -69°; C8-O9-S10-C11 87°    0.19
3          C1-C2-C3-C4 -178°; N7-C8-O9-S10 60°; C8-O9-S10-C11 -87°  2.51

### C=Cc1ncccc1-c1ccc(Cl)cc1

conformer  shape                                relative energy (kJ/mol)
1          C1-C2-C3-N4 10°; C7-C8-C9-C10 -124°  0.00
2          C1-C2-C3-N4 150°; C7-C8-C9-C10 120°  8.97

### C=Cc1ncccc1-c1ccc(OC)cc1

conformer  shape                                                       relative energy (kJ/mol)
1          C1-C2-C3-N4 12°; C7-C8-C9-C10 53°; C11-C12-O13-C14 180°     0.00
2          C1-C2-C3-N4 10°; C7-C8-C9-C10 -124°; C11-C12-O13-C14 -180°  0.02
3          C1-C2-C3-N4 151°; C7-C8-C9-C10 119°; C11-C12-O13-C14 0°     9.48

### C=Cc1ncccc1-c1ccccc1

conformer  shape                                relative energy (kJ/mol)
1          C1-C2-C3-N4 10°; C7-C8-C9-C10 53°    0.00
2          C1-C2-C3-N4 -151°; C7-C8-C9-C10 59°  9.17